Bond strengths (calculated, isolated molecules, 298.15 K, some bonds left out, ±2 kJ/mol):

CC(=O)C(O)=CC(=O)Cc1ccco1:

bond: radicals formed | bond dissociation enthalpy (kJ/mol)
C-C: [CH3] + O=[C]C(O)=CC(=O)Cc1ccco1 | 371
C-O: CC(=O)[C]=CC(=O)Cc1ccco1 + [OH] | 489
C-C: [CH]=C(O)C(C)=O + O=[C]Cc1ccco1 | 438
C-C: CC(=O)C(O)=C[C]=O + [CH2]c1ccco1 | 306
C-C: [CH2]C(=O)C=C(O)C(C)=O + [c]1ccco1 | 439
C-H: [CH2]C(=O)C(O)=CC(=O)Cc1ccco1 + [H] | 399
O-H: CC(=O)C([O])=CC(=O)Cc1ccco1 + [H] | 405
C-H: CC(=O)C(O)=[C]C(=O)Cc1ccco1 + [H] | 483
C-H: CC(=O)C(O)=CC(=O)[CH]c1ccco1 + [H] | 347
C-H: CC(=O)C(O)=CC(=O)Cc1[c]cco1 + [H] | 502
C-H: CC(=O)C(O)=CC(=O)Cc1c[c]co1 + [H] | 503
C-H: CC(=O)C(O)=CC(=O)Cc1cc[c]o1 + [H] | 502

CC(=O)C=C(N)O:

C-C: [CH3] + NC(O)=C[C]=O | 376
C-C: C[C]=O + [CH]=C(N)O | 493
C-O: CC(=O)C=[C]N + [OH] | 504
C-H: CC(=O)[C]=C(N)O + [H] | 495
N-H: CC(=O)C=C([NH])O + [H] | 398
O-H: CC(=O)C=C(N)[O] + [H] | 366

CC(=O)C=C(O)B(O)O:

C-C: [CH3] + O=[C]C=C(O)B(O)O | 370
C-C: C[C]=O + [CH]=C(O)B(O)O | 441
C-O: CC(=O)C=[C]B(O)O + [OH] | 471
B-O: CC(=O)C=C(O)[B]O + [OH] | 636
C-H: [CH2]C(=O)C=C(O)B(O)O + [H] | 401
C-H: CC(=O)[C]=C(O)B(O)O + [H] | 474
O-H: CC(=O)C=C([O])B(O)O + [H] | 405
O-H: CC(=O)C=C(O)B([O])O + [H] | 493

CC(=O)C=C(O)C#N:

C-C: [CH3] + N#CC(O)=C[C]=O | 380
C-C: C[C]=O + [CH]=C(O)C#N | 449
C-O: CC(=O)C=[C]C#N + [OH] | 464
C-H: [CH2]C(=O)C=C(O)C#N + [H] | 402
C-H: CC(=O)[C]=C(O)C#N + [H] | 490
O-H: CC(=O)C=C([O])C#N + [H] | 405